Calculated proton affinities (isolated molecules, 298.15 K, from a machine-learned potential, ±2 kJ/mol):

CCc1nc(C#N)cs1:

ion formed: atom | proton affinity (kJ/mol)
CCc1[nH+]c(C#N)cs1: N | 874.2
CCc1nc(C#[NH+])cs1: N | 809.5

CCc1nc(C(=O)O)cs1:

CCc1[nH+]c(C(=O)O)cs1: N | 915.8
CCc1nc(C(O)=[OH+])cs1: O | 856.7
CCc1nc(C(=O)[OH2+])cs1: O | 773.4